Enthalpies of isomers, computed (gas phase, 298.15 K):

C14H24F3N (±3 kJ/mol)

{"isomer": "FC(F)(F)[C@H]1CCCNC[C@H]2CCCCCC[C@H]21", "enthalpy_above_the_lowest_of_these_kj_per_mol": 73}
{"isomer": "CN[C@]12CCC[C@H](C(F)(F)F)C[C@@H]1CC[C@@H](C)C2", "enthalpy_above_the_lowest_of_these_kj_per_mol": 0}

C16H29N5O2Si (±1.4 kJ/mol)

{"isomer": "C=C[C@]1(CN[Si](C)(C)C)O[C@H](C(C)(C)C)[C@H](Nc2ccnnn2)O1", "enthalpy_above_the_lowest_of_these_kj_per_mol": 13}
{"isomer": "C=C[C@]1(CN[Si](C)(C)C)O[C@H](Nc2ccnnn2)[C@@H](C(C)(C)C)O1", "enthalpy_above_the_lowest_of_these_kj_per_mol": 5}
{"isomer": "C=C[C@]1(CN[Si](C)(C)C)O[C@@H](Nc2ccnnn2)[C@H](C(C)(C)C)O1", "enthalpy_above_the_lowest_of_these_kj_per_mol": 1}
{"isomer": "C=C[C@@]1(CN[Si](C)(C)C)O[C@H](C(C)(C)C)[C@H](Nc2ccnnn2)O1", "enthalpy_above_the_lowest_of_these_kj_per_mol": 0}

C20H37N3O (±1.4 kJ/mol)

{"isomer": "CN(C)[C@]1(/N=C\\[C@H]2CCCNCC2)C[C@H]2CCC[C@@H](CCO)[C@@H]2C1", "enthalpy_above_the_lowest_of_these_kj_per_mol": 21}
{"isomer": "CN(C)[C@]1(/N=C/[C@H]2CCCNCC2)C[C@@H]2CCC[C@@H](CCO)[C@@H]2C1", "enthalpy_above_the_lowest_of_these_kj_per_mol": 8}
{"isomer": "CN(C)[C@]1(/N=C/[C@H]2CCCNCC2)C[C@@H]2CCC[C@H](CCO)[C@H]2C1", "enthalpy_above_the_lowest_of_these_kj_per_mol": 1}
{"isomer": "CN(C)[C@]1(/N=C/[C@H]2CCCNCC2)C[C@@H]2CCC[C@H](CCO)[C@@H]2C1", "enthalpy_above_the_lowest_of_these_kj_per_mol": 0}